## Geometry, calculated (gas phase, Å, at the energy minimum)

16
C4H10BF
H 1.4360 -1.2539 1.5477
C -0.2925 0.8446 -0.5617
B 0.8313 -0.1900 -0.2201
H 0.3411 1.4398 -2.5367
H -0.6102 1.3281 0.3696
H -1.5301 -1.6007 0.7898
H -0.7522 -2.2835 2.2102
H 1.8984 -0.1067 -0.7594
F -0.9743 2.7637 -1.8044
C 0.6273 -1.3427 0.8111
H 0.9287 2.4894 -1.2370
C -0.7250 -1.4509 1.5091
H -0.9551 -0.5433 2.0671
H -1.1793 0.2963 -0.9003
H 0.8703 -2.2789 0.2922
C 0.0856 1.8888 -1.5772
SMILES: CCBCCF

18
C4H12BN
H -1.8386 2.5752 -0.6686
H 1.0567 2.2174 -0.8195
C 0.1031 2.0544 -0.3153
H 0.2042 2.4811 0.6899
C -0.3862 -2.5361 0.1236
H -1.3209 -2.1485 0.5282
H -0.7796 3.6947 -1.1741
H -0.4197 -2.3945 -0.9566
B 0.9260 -0.2777 0.5558
H -1.1192 0.3838 0.2959
H -0.3660 -3.6082 0.3142
H -0.2950 0.1363 -1.1986
H 1.7531 -2.2594 0.3630
N -0.9386 2.6976 -1.1158
H 0.8699 -2.0205 1.8157
H 1.8866 0.2673 1.0231
C -0.1531 0.5631 -0.1975
C 0.8171 -1.8261 0.7365
SMILES: CCBCCN

15
C3H10BN
H 0.5933 -1.8628 -1.5858
H -0.7644 2.6407 -0.6401
H -0.2926 0.3619 1.3844
H 1.1144 0.6872 -1.4229
C -0.4809 0.7454 0.3755
C -0.5244 2.2706 0.3561
H -0.8811 -2.0488 0.4771
C 0.7905 -1.4836 -0.5693
B 0.5227 0.0538 -0.5961
H -1.4725 0.3368 0.1292
N 0.1131 -2.2293 0.4917
H -1.2650 2.6690 1.0485
H 1.8739 -1.6041 -0.4484
H 0.4436 2.6884 0.6305
H 0.2292 -3.2253 0.3695
SMILES: CCBCN

18
C4H11BOS
C 1.4020 -1.1908 0.7140
C 0.6659 -1.3327 2.0425
H -0.9869 0.5863 0.6645
H 0.3213 1.7421 0.8119
C -1.4943 0.6007 -2.1280
H 1.0446 -2.1705 2.6258
C -0.1293 1.0068 0.1323
O -1.8819 2.7973 -0.7410
S -0.7530 1.9804 -1.2444
H -2.0122 1.0208 -2.9860
H 1.5801 0.1035 -1.2673
H -0.4005 -1.4960 1.8879
H 1.3221 -2.1137 0.1249
H -2.2064 0.1077 -1.4676
H 2.4833 -1.0981 0.8763
H 0.7710 -0.4338 2.6498
H -0.7182 -0.0866 -2.4625
B 0.9923 -0.0233 -0.2330
SMILES: CCBC[S@@](C)=O

12
C2H8BN
C 0.4293 0.8019 0.3044
B 0.5343 0.0747 -1.0865
H -0.1255 -1.5806 -2.2259
H -0.1570 -0.8602 1.5792
H 0.1117 1.8336 0.1206
H 1.4411 0.9012 0.7106
H -0.7762 -1.5337 -0.6756
N -0.1726 -1.0959 -1.3490
H -1.5128 0.0866 0.9731
H -0.5113 0.7135 2.2712
H 1.2256 0.5070 -1.9604
C -0.4867 0.1518 1.3384
SMILES: CCBN